# Tautomers (calculated, gas phase, 298.15 K, ±0.02 eV)

tautomer A: tautomer B, ΔH (A to B) (eV), ΔG (A to B) (eV), B at equilibrium (%)
CS(=O)(=O)c1cnc(CO)[nH]1: CS(=O)(=O)c1c[nH]c(CO)n1, -0.042, -0.037, 81